## Computed bond dissociation enthalpy by substituent (gas phase, 298.15 K, ±0.5 kcal/mol)

| substituent | molecule | product | bond dissociation enthalpy (kcal/mol) |
| --- | --- | --- | --- |
| ethyl | CCCC(=O)OCO | CCCC([O])=O + [CH2]O | 92.9 |
| carboxy | O=C(O)CC(=O)OCO | [O]C(=O)CC(=O)O + [CH2]O | 94.7 |
| hydroxy | O=C(CO)OCO | [O]C(=O)CO + [CH2]O | 95.8 |
| mercapto | O=C(CS)OCO | [O]C(=O)CS + [CH2]O | 92.9 |
| acetyl | CC(=O)CC(=O)OCO | CC(=O)CC([O])=O + [CH2]O | 94.0 |
| nitro | O=C(C[N+](=O)[O-])OCO | [O]C(=O)C[N+](=O)[O-] + [CH2]O | 96.2 |
| trifluoromethyl | O=C(CC(F)(F)F)OCO | [O]C(=O)CC(F)(F)F + [CH2]O | 94.7 |
| chloro | O=C(CCl)OCO | [O]C(=O)CCl + [CH2]O | 93.6 |
| carbamoyl | NC(=O)CC(=O)OCO | NC(=O)CC([O])=O + [CH2]O | 94.7 |
| ethynyl | C#CCC(=O)OCO | C#CCC([O])=O + [CH2]O | 93.3 |
| 2-furyl | O=C(Cc1ccco1)OCO | [O]C(=O)Cc1ccco1 + [CH2]O | 92.9 |
| phenyl | O=C(Cc1ccccc1)OCO | [O]C(=O)Cc1ccccc1 + [CH2]O | 93.0 |

| substituent | molecule | product | bond dissociation enthalpy (kcal/mol) |
| --- | --- | --- | --- |
| trifluoromethyl | CC(=O)Oc1ccc(C(F)(F)F)[nH]1 | CC(=O)Oc1[c]cc(C(F)(F)F)[nH]1 + [H] | 121.5 |
| cyano | CC(=O)Oc1ccc(C#N)[nH]1 | CC(=O)Oc1[c]cc(C#N)[nH]1 + [H] | 121.5 |
| carbamoyl | CC(=O)Oc1ccc(C(N)=O)[nH]1 | CC(=O)Oc1[c]cc(C(N)=O)[nH]1 + [H] | 120.8 |
| acetyl | CC(=O)Oc1ccc(C(C)=O)[nH]1 | CC(=O)Oc1[c]cc(C(C)=O)[nH]1 + [H] | 120.8 |
| tert-butyl | CC(=O)Oc1ccc(C(C)(C)C)[nH]1 | CC(=O)Oc1[c]cc(C(C)(C)C)[nH]1 + [H] | 120.6 |
| methylthio | CSc1ccc(OC(C)=O)[nH]1 | CSc1c[c]c(OC(C)=O)[nH]1 + [H] | 120.5 |
| bromo | CC(=O)Oc1ccc(Br)[nH]1 | CC(=O)Oc1[c]cc(Br)[nH]1 + [H] | 120.8 |
| H | CC(=O)Oc1ccc[nH]1 | CC(=O)Oc1[c]cc[nH]1 + [H] | 120.7 |
| cyclopropyl | CC(=O)Oc1ccc(C2CC2)[nH]1 | CC(=O)Oc1[c]cc(C2CC2)[nH]1 + [H] | 120.6 |
| chloro | CC(=O)Oc1ccc(Cl)[nH]1 | CC(=O)Oc1[c]cc(Cl)[nH]1 + [H] | 120.9 |
| hydroxy | CC(=O)Oc1ccc(O)[nH]1 | CC(=O)Oc1[c]cc(O)[nH]1 + [H] | 120.8 |
| acetoxy | CC(=O)Oc1ccc(OC(C)=O)[nH]1 | CC(=O)Oc1[c]cc(OC(C)=O)[nH]1 + [H] | 120.9 |

| substituent | molecule | product | bond dissociation enthalpy (kcal/mol) |
| --- | --- | --- | --- |
| methylthio | CSCSCN | CSCS[CH]N + [H] | 90.2 |
| cyanomethyl | N#CCCSCN | N#CCCS[CH]N + [H] | 88.4 |
| methoxycarbonyl | COC(=O)CSCN | COC(=O)CS[CH]N + [H] | 89.8 |
| acetoxy | CC(=O)OCSCN | CC(=O)OCS[CH]N + [H] | 91.4 |
| methyl | CCSCN | CCS[CH]N + [H] | 89.3 |
| fluoromethyl | NCSCCF | N[CH]SCCF + [H] | 90.6 |
| ethynyl | C#CCSCN | C#CCS[CH]N + [H] | 89.4 |
| cyano | N#CCSCN | N#CCS[CH]N + [H] | 89.4 |
| acetyl | CC(=O)CSCN | CC(=O)CS[CH]N + [H] | 90.4 |
| carboxy | NCSCC(=O)O | N[CH]SCC(=O)O + [H] | 91.9 |
| mercapto | NCSCS | N[CH]SCS + [H] | 88.9 |
| carbamoyl | NCSCC(N)=O | N[CH]SCC(N)=O + [H] | 89.1 |